## Calculated deprotonation enthalpies (isolated molecules, 298.15 K, from a machine-learned potential, ±0.5 kcal/mol)

### NCc1ccc2nc(C3CC3)[nH]c2c1

ion formed	atom	deprotonation enthalpy (kcal/mol)
NCc1ccc2nc(C3CC3)[n-]c2c1	N	338.5
[NH-]Cc1ccc2nc(C3CC3)[nH]c2c1	N	391.5

### O=CCC(=O)OCBr

ion formed	atom	deprotonation enthalpy (kcal/mol)
O=C[CH-]C(=O)OCBr	C	328.4

### C=COC(C=C)CN

ion formed	atom	deprotonation enthalpy (kcal/mol)
C=COC(C=C)C[NH-]	N	388.6

### O=C(C=CCCl)OO

ion formed	atom	deprotonation enthalpy (kcal/mol)
O=C(C=CCCl)O[O-]	O	350.5